# Calculated tautomeric equilibria (isolated molecules, 298.15 K, ±0.4 kcal/mol)

tautomer A	tautomer B	ΔH (A to B) (kcal/mol)	ΔG (A to B) (kcal/mol)	B at equilibrium (%)
Oc1nc(C(F)(F)F)cs1	O=c1[nH]c(C(F)(F)F)cs1	-6.0	-6.2	>99
Sc1csc(-c2ccccc2)n1	S=C1CSC(c2ccccc2)=N1	7.7	8.3	<1
Sc1csc(Br)n1	S=C1CSC(Br)=N1	8.2	8.8	<1
Sc1csc(C2CC2)n1	S=C1CSC(C2CC2)=N1	6.4	7.1	<1